## Geometry, computed (gas phase, Å, at the energy minimum)

### NC(=O)c1cncc(C(=O)O)c1, C7H6N2O3

Rotational constants (GHz): 1.917, 0.586, 0.451

18
NC(=O)c1cncc(C(=O)O)c1 C7H6N2O3
C -0.2711 -1.0729 -0.3496
C 0.5853 2.4387 0.6002
O -0.4585 2.9314 0.9455
C -1.4083 -2.0394 -0.4679
H 1.1174 -2.5349 -1.0657
H -2.5845 -0.9721 0.8578
C 1.0026 -1.5187 -0.7147
H 1.5443 4.0031 0.9164
C 0.7329 1.0381 0.1393
O -1.2998 -3.0676 -1.1072
N 2.0996 -0.7648 -0.6609
C -0.4031 0.2375 0.0815
N -2.5646 -1.6868 0.1564
C 1.9575 0.4943 -0.2386
O 1.7482 3.1146 0.5985
H -1.3540 0.6754 0.3533
H 2.8541 1.0967 -0.2035
H -3.2980 -2.3726 0.1593

### NC(=O)c1cncc(C(N)=O)c1, C7H7N3O2

Rotational constants (GHz): 1.879, 0.592, 0.455

19
NC(=O)c1cncc(C(N)=O)c1 C7H7N3O2
C -0.1131 0.4568 -0.2248
H -0.2742 -3.0835 -1.9109
C -0.3570 -0.8814 -0.5178
C 0.0740 -1.8418 0.3917
O 1.7533 2.3867 2.2076
C 0.5678 0.7750 0.9395
N 0.7323 -1.5555 1.5188
C 0.9107 2.1706 1.3582
N 0.2473 3.1703 0.7156
H -0.5987 2.9906 0.2099
H -0.1334 -2.8927 0.2302
H 0.4002 4.1002 1.0623
N -1.0094 -2.4793 -2.2255
C 0.9785 -0.2716 1.7699
C -1.0924 -1.1954 -1.7815
H 1.5253 -0.0387 2.6731
O -1.7451 -0.3455 -2.3573
H -1.4166 -2.6655 -3.1247
H -0.4493 1.2007 -0.9341

### NC(=O)c1cncc(CO)c1, C7H8N2O2

Rotational constants (GHz): 2.225, 0.679, 0.540

19
NC(=O)c1cncc(CO)c1 C7H8N2O2
C 0.4613 -0.3543 -2.6902
H -0.1932 1.3218 3.3586
C -1.4336 0.9237 1.7594
H 2.4367 -1.3016 -1.0839
C 0.5444 -0.2848 -1.1914
N -1.1436 1.2308 3.0547
O 0.2205 -1.6740 -3.1563
H 0.9115 -0.3516 2.5983
C 0.7899 -0.2943 1.5236
H -0.3067 0.3366 -3.0471
C -0.4553 0.2923 -0.4272
C -0.3326 0.3025 0.9611
C 1.6351 -0.8426 -0.5173
H 1.4098 -0.0621 -3.1366
H -1.8466 1.7460 3.5540
N 1.7672 -0.8599 0.8067
H -1.3330 0.7380 -0.8773
O -2.5326 1.1173 1.2758
H -0.5991 -1.9836 -2.7649

### NCc1cncc(-c2ccccc2)c1, C12H12N2

Rotational constants (GHz): 1.449, 0.394, 0.321

26
NCc1cncc(-c2ccccc2)c1 C12H12N2
C -0.6350 2.2252 0.0728
C 1.2551 -1.7092 0.3908
C -0.0003 -3.7586 -0.9988
C -0.6306 -2.5288 -0.8540
H 1.1025 1.0146 -0.2471
C 1.2594 -3.9680 -0.4487
H -0.4899 -4.5495 -1.5491
H -2.6448 -0.9973 0.3049
C -2.0554 -0.0926 0.2191
C -0.6769 -0.1790 -0.0051
H 1.7409 -0.9186 0.9467
C 0.0347 1.0148 -0.0724
H 1.8457 4.3641 0.6185
H 1.0934 3.4678 1.7470
H 0.3846 3.6981 -1.0737
H -0.5952 4.3431 0.2342
H 2.8626 -3.0942 0.6806
C -2.0071 2.1821 0.2943
H 1.7488 -4.9248 -0.5614
H -1.6001 -2.3656 -1.3048
N 1.3210 3.5120 0.7619
C -0.0112 -1.4884 -0.1570
N -2.7176 1.0525 0.3674
H -2.5646 3.1031 0.4219
C 1.8852 -2.9386 0.2462
C 0.0946 3.5359 -0.0341

### NCc1cncc(C(=O)O)c1, C7H8N2O2

Rotational constants (GHz): 1.932, 0.750, 0.555

19
NCc1cncc(C(=O)O)c1 C7H8N2O2
H 1.0325 2.6349 1.3123
C 0.3754 0.9144 0.2529
H -0.4597 2.1192 3.2284
O -0.8899 -3.0263 -2.0757
C -0.5460 -0.1076 0.0602
H 1.1097 -1.7082 -2.4183
C 0.8885 -0.9731 -1.6578
H 0.5777 0.8973 2.9520
C 0.1476 1.9901 1.2789
C -1.2722 -2.1526 -1.1227
H -1.5964 -3.6815 -2.1331
O -2.3090 -2.2632 -0.5200
H -0.6890 2.6143 0.9610
N -0.2114 1.3982 2.5651
N 1.7866 -0.0062 -1.4802
H 2.2680 1.6793 -0.4086
H -1.4446 -0.1693 0.6576
C 1.5197 0.9058 -0.5401
C -0.2875 -1.0654 -0.9118

### NCc1cncc(CN)c1, C7H11N3

Rotational constants (GHz): 1.982, 0.946, 0.689

21
NCc1cncc(CN)c1 C7H11N3
H -0.6795 -2.3690 -2.3545
H 0.1312 -0.2465 3.9476
H -2.4981 -0.2043 -1.6254
N -1.5597 -2.0145 -2.0014
H 0.8103 0.4604 -2.9729
C 0.6251 0.7394 0.8174
C 0.6120 0.8890 2.3135
H -1.4967 -0.2299 -3.0618
C -1.5434 -0.5509 -2.0212
H 0.9015 -1.0778 2.7820
H 1.5928 1.2521 2.6382
C 0.7386 0.5265 -1.8927
H -1.3275 -0.1342 0.6940
C 1.7252 1.1372 0.0635
H -0.1186 1.6495 2.5939
N 0.2025 -0.3649 2.9461
C -0.4602 0.1985 0.1360
N 1.7962 1.0432 -1.2666
C -0.4157 0.0820 -1.2480
H 2.5946 1.5554 0.5581
H -1.6308 -2.3412 -1.0458